# Enthalpies of isomers of C14H13NO2S (calculated, isolated molecules, 298.15 K, from a machine-learned potential, ±0.3 kcal/mol)

isomer: ΔH relative to the lowest isomer listed (kcal/mol)
C=C[C@H](OC(C)=O)S/C=C/c1ccc(C#N)cc1: 0.0
C=C[C@H](OC(C)=O)S/C=C\c1ccc(C#N)cc1: 1.1